**Calculated enthalpies of homolysis (isolated molecules, 298.15 K, machine-learned potential, ±0.5 kcal/mol)**

COc1ccncc1-c1ccccc1:

bond: radicals formed, enthalpy of homolysis (kcal/mol)
- C-O: [CH3] + [O]c1ccncc1-c1ccccc1, 68.6
- C-H: [CH2]Oc1ccncc1-c1ccccc1 + [H], 98.3
- C-O: C[O] + [c]1ccncc1-c1ccccc1, 101.5
- C-H: COc1c[c]ncc1-c1ccccc1 + [H], 107.3
- C-H: COc1ccn[c]c1-c1ccccc1 + [H], 107.4
- C-H: COc1ccncc1-c1c[c]ccc1 + [H], 112.5
- C-H: COc1[c]cncc1-c1ccccc1 + [H], 112.7
- C-H: COc1ccncc1-c1[c]cccc1 + [H], 112.8
- C-H: COc1ccncc1-c1cc[c]cc1 + [H], 112.8
- C-C: COc1[c]cncc1 + [c]1ccccc1, 116.9

COc1ccncc1Br:

- C-O: [CH3] + [O]c1ccncc1Br, 70.5
- C-Br: COc1[c]cncc1 + [Br], 80.6
- C-H: [CH2]Oc1ccncc1Br + [H], 98.9
- C-O: C[O] + Brc1[c]ccnc1, 103.2
- C-H: COc1c[c]ncc1Br + [H], 107.7
- C-H: COc1ccn[c]c1Br + [H], 108.7
- C-H: COc1[c]cncc1Br + [H], 112.8

COc1ccncc1C:

- C-O: [CH3] + Cc1cnccc1[O], 69.7
- C-H: [CH2]c1cnccc1OC + [H], 90.1
- C-H: [CH2]Oc1ccncc1C + [H], 98.4
- C-O: C[O] + Cc1[c]ccnc1, 103.3
- C-C: COc1[c]cncc1 + [CH3], 104.5
- C-H: COc1c[c]ncc1C + [H], 107.1
- C-H: COc1ccn[c]c1C + [H], 107.6
- C-H: COc1[c]cncc1C + [H], 112.9